Bond lengths and angles (computed, gas phase, atoms numbered as in the SMILES, hydrogens last)

**NCc1nnc(NS(=O)(=O)[C@H]2NCC[C@H]3CCCC[C@@H]32)[nH]1**

| bond | length (Å) |
| --- | --- |
| N1-C2 | 1.463 |
| C2-C3 | 1.488 |
| C3:N4 | 1.305 |
| N4:N5 | 1.390 |
| N5:C6 | 1.303 |
| C6-N7 | 1.397 |
| N7-S8 | 1.652 |
| S8=O9 | 1.423 |
| S8=O10 | 1.431 |
| S8-C11 | 1.806 |
| C11-N12 | 1.450 |
| N12-C13 | 1.461 |
| C13-C14 | 1.514 |
| C14-C15 | 1.522 |
| C15-C16 | 1.525 |
| C16-C17 | 1.522 |
| C17-C18 | 1.523 |
| C18-C19 | 1.525 |
| C19-C20 | 1.529 |
| C6:N21 | 1.352 |
| N21:C3 | 1.364 |
| C20-C11 | 1.533 |
| C20-C15 | 1.538 |

| angle | value (degrees) |
| --- | --- |
| N1-C2-C3 | 109.2 |
| C2-C3-N4 | 126.8 |
| C2-C3-N21 | 122.6 |
| N4-C3-N21 | 110.6 |
| C3-N4-N5 | 107.2 |
| N4-N5-C6 | 106.2 |
| N5-C6-N7 | 124.5 |
| N5-C6-N21 | 111.9 |
| N7-C6-N21 | 123.6 |
| C6-N7-S8 | 120.2 |
| N7-S8-O9 | 105.8 |
| N7-S8-O10 | 106.0 |
| N7-S8-C11 | 106.7 |
| O9-S8-O10 | 121.1 |

**NCc1nnc(NS(=O)(=O)[C@H]2NCC[C@@H]3CCCC[C@H]32)[nH]1**

| bond | length (Å) |
| --- | --- |
| N1-C2 | 1.461 |
| C2-C3 | 1.489 |
| C3:N4 | 1.306 |
| N4:N5 | 1.388 |
| N5:C6 | 1.306 |
| C6-N7 | 1.394 |
| N7-S8 | 1.671 |
| S8=O9 | 1.428 |
| S8=O10 | 1.432 |
| S8-C11 | 1.849 |
| C11-N12 | 1.424 |
| N12-C13 | 1.459 |
| C13-C14 | 1.519 |
| C14-C15 | 1.524 |
| C15-C16 | 1.525 |
| C16-C17 | 1.524 |
| C17-C18 | 1.525 |
| C18-C19 | 1.525 |
| C19-C20 | 1.527 |
| C6:N21 | 1.353 |
| N21:C3 | 1.364 |
| C20-C11 | 1.533 |
| C20-C15 | 1.534 |

| angle | value (degrees) |
| --- | --- |
| N1-C2-C3 | 109.4 |
| C2-C3-N4 | 126.8 |
| C2-C3-N21 | 122.7 |
| N4-C3-N21 | 110.5 |
| C3-N4-N5 | 107.2 |
| N4-N5-C6 | 106.5 |
| N5-C6-N7 | 125.3 |
| N5-C6-N21 | 111.4 |
| N7-C6-N21 | 123.3 |
| C6-N7-S8 | 117.5 |
| N7-S8-O9 | 104.6 |
| N7-S8-O10 | 105.3 |
| N7-S8-C11 | 103.5 |
| O9-S8-O10 | 121.4 |

**NCc1nnc(O)cc1N[C@H]1CC[C@H](S(N)(=O)=O)NC1**

| bond | length (Å) |
| --- | --- |
| N1-C2 | 1.449 |
| C2-C3 | 1.515 |
| C3:N4 | 1.312 |
| N4:N5 | 1.344 |
| N5:C6 | 1.316 |
| C6-O7 | 1.348 |
| C6:C8 | 1.396 |
| C8:C9 | 1.381 |
| C9-N10 | 1.364 |
| N10-C11 | 1.451 |
| C11-C12 | 1.532 |
| C12-C13 | 1.528 |
| C13-C14 | 1.527 |
| C14-S15 | 1.817 |
| S15-N16 | 1.652 |
| S15=O17 | 1.433 |
| S15=O18 | 1.430 |
| C14-N19 | 1.438 |
| N19-C20 | 1.462 |
| C9:C3 | 1.428 |
| C20-C11 | 1.520 |

| angle | value (degrees) |
| --- | --- |
| N1-C2-C3 | 116.4 |
| C2-C3-N4 | 117.4 |
| C2-C3-C9 | 119.9 |
| N4-C3-C9 | 122.6 |
| C3-N4-N5 | 121.0 |
| N4-N5-C6 | 118.0 |
| N5-C6-O7 | 116.7 |
| N5-C6-C8 | 125.4 |
| O7-C6-C8 | 117.9 |
| C6-C8-C9 | 116.4 |
| C8-C9-N10 | 123.9 |
| C8-C9-C3 | 116.5 |
| N10-C9-C3 | 119.6 |
| C9-N10-C11 | 123.0 |

**NCc1nnc(O)cc1N[C@H]1CC[C@@H](S(N)(=O)=O)NC1**

| bond | length (Å) |
| --- | --- |
| N1-C2 | 1.472 |
| C2-C3 | 1.502 |
| C3:N4 | 1.316 |
| N4:N5 | 1.341 |
| N5:C6 | 1.318 |
| C6-O7 | 1.347 |
| C6:C8 | 1.396 |
| C8:C9 | 1.381 |
| C9-N10 | 1.366 |
| N10-C11 | 1.452 |
| C11-C12 | 1.526 |
| C12-C13 | 1.529 |
| C13-C14 | 1.526 |
| C14-S15 | 1.783 |
| S15-N16 | 1.637 |
| S15=O17 | 1.429 |
| S15=O18 | 1.432 |
| C14-N19 | 1.452 |
| N19-C20 | 1.459 |
| C9:C3 | 1.429 |
| C20-C11 | 1.534 |

| angle | value (degrees) |
| --- | --- |
| N1-C2-C3 | 111.3 |
| C2-C3-N4 | 116.1 |
| C2-C3-C9 | 121.0 |
| N4-C3-C9 | 122.9 |
| C3-N4-N5 | 120.7 |
| N4-N5-C6 | 118.2 |
| N5-C6-O7 | 116.5 |
| N5-C6-C8 | 125.4 |
| O7-C6-C8 | 118.0 |
| C6-C8-C9 | 116.3 |
| C8-C9-N10 | 125.0 |
| C8-C9-C3 | 116.4 |
| N10-C9-C3 | 118.6 |
| C9-N10-C11 | 121.8 |

**NCc1nnc2c(n1)C[C@H](NC(=O)[C@H]1C[C@@H](/C=N/O)CO1)CCC2**

| bond | length (Å) |
| --- | --- |
| N1-C2 | 1.459 |
| C2-C3 | 1.504 |
| C3:N4 | 1.325 |
| N4:N5 | 1.338 |
| N5:C6 | 1.326 |
| C6:C7 | 1.412 |
| C7:N8 | 1.319 |
| C7-C9 | 1.498 |
| C9-C10 | 1.532 |
| C10-N11 | 1.454 |
| N11-C12 | 1.347 |
| C12=O13 | 1.221 |
| C12-C14 | 1.525 |
| C14-C15 | 1.533 |
| C15-C16 | 1.535 |
| C16-C17 | 1.493 |
| C17=N18 | 1.273 |
| N18-O19 | 1.403 |
| C16-C20 | 1.526 |
| C20-O21 | 1.428 |
| C10-C22 | 1.528 |
| C22-C23 | 1.523 |
| C23-C24 | 1.532 |
| N8:C3 | 1.347 |
| O21-C14 | 1.430 |
| C24-C6 | 1.497 |

| angle | value (degrees) |
| --- | --- |
| N1-C2-C3 | 113.7 |
| C2-C3-N4 | 117.8 |
| C2-C3-N8 | 116.7 |
| N4-C3-N8 | 125.5 |
| C3-N4-N5 | 118.3 |
| N4-N5-C6 | 119.4 |
| N5-C6-C7 | 120.6 |
| N5-C6-C24 | 116.7 |
| C7-C6-C24 | 122.7 |
| C6-C7-N8 | 120.0 |
| C6-C7-C9 | 122.4 |
| N8-C7-C9 | 117.6 |
| C7-N8-C3 | 116.1 |
| C7-C9-C10 | 113.4 |